**Isomers of C17H26ClN2O2PS, computed (gas phase, 298.15 K, from a machine-learned potential, ±1.4 kJ/mol)**

isomer                                                       enthalpy above the lowest of these (kJ/mol)
C[C@@H](c1cccc(P(C)C)c1)S(=O)(=O)N(CN)[C@]12CCC[C@@]1(Cl)C2  0
C[C@@H](c1cccc(P(C)C)c1)S(=O)(=O)N(CN)[C@@]12CCC[C@]1(Cl)C2  3